Computed geometry and vibrations (isolated molecules, Å, at the energy minimum)

CO[C@H]1C[C@H]1/C=C/S, C6H10OS

Frequencies (harmonic, cm-1): 66, 120, 123, 150, 184, 199, 252, 303, 361, 386, 478, 615, 771, 796, 815, 845, 886, 960, 977, 980, 1046, 1060, 1100, 1128, 1165, 1177, 1189, 1224, 1255, 1269, 1314, 1384, 1406, 1476, 1498, 1500, 1516, 1671, 2700, 3008, 3071, 3114, 3147, 3150, 3162, 3168, 3173, 3247
Zero-point energy: 4.004 eV
Entropy at 298.15 K (vibrations below 60 cm^-1 counted as 60): 401.4 J/(mol K)
Rotational constants (GHz): 3.127, 0.801, 0.686

18
CO[C@H]1C[C@H]1/C=C/S
H 1.213 -1.350 -2.216
C -2.071 0.005 1.141
H -2.890 0.600 0.729
H 1.145 -3.873 -1.641
C 0.960 1.838 0.333
H -1.800 -0.773 0.424
C 1.202 -1.585 -1.159
H -2.393 -0.453 2.072
H 0.866 -0.933 0.804
H 0.450 0.943 -1.641
C -0.471 1.459 0.311
O -0.956 0.824 1.446
S 1.786 -3.180 -0.693
H -1.181 2.121 -0.173
H 1.259 2.774 -0.114
H 1.514 1.537 1.209
C 0.868 -0.668 -0.247
C 0.499 0.714 -0.585

CO[C@H]1C[C@H]1/C=C\S, C6H10OS

Frequencies (harmonic, cm-1): 28, 101, 126, 140, 173, 219, 226, 322, 413, 491, 538, 622, 725, 749, 774, 836, 878, 949, 963, 987, 1037, 1062, 1100, 1129, 1142, 1167, 1189, 1228, 1254, 1270, 1328, 1400, 1417, 1476, 1498, 1500, 1516, 1667, 2722, 3008, 3072, 3115, 3146, 3150, 3168, 3176, 3206, 3247
Zero-point energy: 4.008 eV
Entropy at 298.15 K (vibrations below 60 cm^-1 counted as 60): 400.9 J/(mol K)
Rotational constants (GHz): 3.086, 0.891, 0.791

18
CO[C@H]1C[C@H]1/C=C\S
H 0.313 -0.497 2.429
H 1.830 0.515 2.277
C 0.093 -1.175 -0.192
O -1.240 1.075 1.092
C 0.904 0.184 1.834
C 0.142 1.123 0.982
H 1.749 -2.563 -3.037
C 0.362 -1.837 -1.322
H -0.768 -1.489 0.385
H 0.546 2.114 0.802
H -1.591 2.556 -0.317
H 1.765 0.213 -0.216
H -0.257 -2.663 -1.637
H -2.936 1.455 0.058
S 1.664 -1.383 -2.418
C -1.864 1.520 -0.100
H -1.577 0.892 -0.947
C 0.866 -0.040 0.329

c1[nH]cc2c1CCNC2, C7H10N2

Frequencies (harmonic, cm-1): 108, 199, 292, 330, 370, 455, 462, 514, 631, 640, 674, 709, 725, 781, 821, 872, 920, 946, 974, 1000, 1079, 1107, 1125, 1150, 1192, 1205, 1225, 1259, 1311, 1337, 1353, 1373, 1393, 1423, 1482, 1483, 1492, 1498, 1500, 1564, 1620, 3016, 3025, 3036, 3067, 3083, 3093, 3259, 3261, 3499, 3697
Zero-point energy: 4.502 eV
Entropy at 298.15 K (vibrations below 60 cm^-1 counted as 60): 349.4 J/(mol K)
Rotational constants (GHz): 3.450, 1.487, 1.083

19
c1[nH]cc2c1CCNC2
H -0.367 -0.958 2.090
H 1.388 2.181 -0.245
H 0.663 1.438 1.806
H -0.264 2.218 -0.831
H -1.980 1.170 0.627
H -1.654 1.070 2.352
C -0.925 -0.621 1.212
N -0.071 1.736 1.174
N 0.980 -1.633 -1.782
C 1.222 -0.284 -1.764
C -1.233 0.872 1.367
H -1.852 -1.197 1.185
H 1.837 0.180 -2.515
H -0.131 -2.997 -0.571
C -0.115 -0.829 -0.031
H 1.348 -2.274 -2.457
C 0.553 0.244 -0.685
C 0.170 -1.977 -0.732
C 0.432 1.660 -0.199